**Reaction enthalpies from bond strengths, calculated (isolated molecules, 298.15 K, bond dissociation enthalpies in kJ/mol, machine-learned potential, ±2 kJ/mol)**

OCCc1nnco1 + OO -> OCc1nnco1 + OCO
Broken: C-C in OCCc1nnco1 332.9, O-O in OO 209.5
Formed: C-O in OCc1nnco1 344.0, C-O in OCO 412.8
ΔH = 542.4 - 756.8 = -214.4 kJ/mol

COCC#CCC(C)C + O -> COCC#CCC(C)O + C
Broken: C-C in COCC#CCC(C)C 376.5, O-H in O 496.4
Formed: C-O in COCC#CCC(C)O 410.1, C-H in C 438.0
ΔH = 872.9 - 848.1 = 24.8 kJ/mol